Enthalpies of homolysis (calculated, isolated molecules, 298.15 K, some bonds left out, machine-learned potential, ±0.6 kcal/mol)

CN(C)c1cccc(C(=O)OC[N+](=O)[O-])c1

bond: radicals formed | enthalpy of homolysis (kcal/mol)
- C-N: [CH3] + C[N]c1cccc(C(=O)OC[N+](=O)[O-])c1 | 71.5
- C-N: C[N]C + O=C(OC[N+](=O)[O-])c1c[c]ccc1 | 95.9
- C-C: CN(C)c1c[c]ccc1 + O=[C]OC[N+](=O)[O-] | 111.8
- C-O: CN(C)c1cccc([C]=O)c1 + [O]C[N+](=O)[O-] | 99.4
- C-O: CN(C)c1cccc(C([O])=O)c1 + [CH2][N+](=O)[O-] | 87.2
- C-H: [CH2]N(C)c1cccc(C(=O)OC[N+](=O)[O-])c1 + [H] | 90.8
- C-H: CN(C)c1[c]ccc(C(=O)OC[N+](=O)[O-])c1 + [H] | 111.5
- C-H: CN(C)c1c[c]cc(C(=O)OC[N+](=O)[O-])c1 + [H] | 112.7
- C-H: CN(C)c1cc[c]c(C(=O)OC[N+](=O)[O-])c1 + [H] | 114.9
- C-H: CN(C)c1cccc(C(=O)O[CH][N+](=O)[O-])c1 + [H] | 96.5
- C-H: CN(C)c1[c]c(C(=O)OC[N+](=O)[O-])ccc1 + [H] | 112.7
- C-N: [CH2]OC(=O)c1cccc(N(C)C)c1 + O=[N+][O-] | 58.7

CC(C)c1nc(Br)cc(S(C)(=O)=O)n1

- C-C: [CH3] + C[CH]c1nc(Br)cc(S(C)(=O)=O)n1 | 77.8
- C-C: C[CH]C + CS(=O)(=O)c1cc(Br)n[c]n1 | 103.3
- C-Br: CC(C)c1n[c]cc(S(C)(=O)=O)n1 + [Br] | 76.4
- C-S: CC(C)c1n[c]cc(Br)n1 + C[S](=O)=O | 74.0
- C-S: CC(C)c1nc(Br)cc([S](=O)=O)n1 + [CH3] | 73.6
- C-H: [CH2]C(C)c1nc(Br)cc(S(C)(=O)=O)n1 + [H] | 102.5
- C-H: C[C](C)c1nc(Br)cc(S(C)(=O)=O)n1 + [H] | 85.0
- C-H: CC(C)c1nc(Br)[c]c(S(C)(=O)=O)n1 + [H] | 118.2
- C-H: [CH2]S(=O)(=O)c1cc(Br)nc(C(C)C)n1 + [H] | 104.8

C#CCc1ccc(OC)cc1

- C-C: [C]#C + [CH2]c1ccc(OC)cc1 | 111.2
- C-C: C#C[CH2] + COc1cc[c]cc1 | 91.3
- C-O: C#CCc1cc[c]cc1 + C[O] | 101.8
- C-O: C#CCc1ccc([O])cc1 + [CH3] | 63.6
- C-H: [C]#CCc1ccc(OC)cc1 + [H] | 133.0
- C-H: C#C[CH]c1ccc(OC)cc1 + [H] | 78.2
- C-H: C#CCc1[c]cc(OC)cc1 + [H] | 111.9
- C-H: C#CCc1c[c]c(OC)cc1 + [H] | 112.6
- C-H: C#CCc1ccc(O[CH2])cc1 + [H] | 97.1

CC(=O)OC1CCCC([N+](=O)[O-])O1

- C-C: [CH3] + O=[C]OC1CCCC([N+](=O)[O-])O1 | 95.2
- C-O: C[C]=O + [O]C1CCCC([N+](=O)[O-])O1 | 95.3
- C-O: CC([O])=O + O=[N+]([O-])C1CCC[CH]O1 | 89.8
- C-H: [CH2]C(=O)OC1CCCC([N+](=O)[O-])O1 + [H] | 99.1
- C-H: CC(=O)O[C]1CCCC([N+](=O)[O-])O1 + [H] | 98.5
- C-H: CC(=O)OC1[CH]CCC([N+](=O)[O-])O1 + [H] | 100.0
- C-H: CC(=O)OC1C[CH]CC([N+](=O)[O-])O1 + [H] | 99.8
- C-N: CC(=O)OC1CCC[CH]O1 + O=[N+][O-] | 58.7

CC(=O)NCC=Cc1cccc(C(F)(F)F)c1

- C-C: [CH3] + O=[C]NCC=Cc1cccc(C(F)(F)F)c1 | 88.6
- C-N: C[C]=O + [NH]CC=Cc1cccc(C(F)(F)F)c1 | 96.3
- C-N: CC([NH])=O + [CH2]C=Cc1cccc(C(F)(F)F)c1 | 76.4
- C-C: [CH2]NC(C)=O + [CH]=Cc1cccc(C(F)(F)F)c1 | 94.6
- C-C: [CH]=CCNC(C)=O + FC(F)(F)c1c[c]ccc1 | 117.3
- C-C: CC(=O)NCC=Cc1c[c]ccc1 + F[C](F)F | 110.5
- C-F: CC(=O)NCC=Cc1cccc([C](F)F)c1 + [F] | 119.2
- C-H: [CH2]C(=O)NCC=Cc1cccc(C(F)(F)F)c1 + [H] | 98.5
- N-H: CC(=O)[N]CC=Cc1cccc(C(F)(F)F)c1 + [H] | 108.3
- C-H: CC(=O)N[CH]C=Cc1cccc(C(F)(F)F)c1 + [H] | 75.7
- C-H: CC(=O)NC[C]=Cc1cccc(C(F)(F)F)c1 + [H] | 109.8
- C-H: CC(=O)NCC=[C]c1cccc(C(F)(F)F)c1 + [H] | 104.2
- C-H: CC(=O)NCC=Cc1[c]ccc(C(F)(F)F)c1 + [H] | 112.7
- C-H: CC(=O)NCC=Cc1c[c]cc(C(F)(F)F)c1 + [H] | 113.3
- C-H: CC(=O)NCC=Cc1cc[c]c(C(F)(F)F)c1 + [H] | 114.5
- C-H: CC(=O)NCC=Cc1[c]c(C(F)(F)F)ccc1 + [H] | 114.2

O=C(Nc1nnns1)Nc1nnccc1CCO

- C-N: O=[C]Nc1nnccc1CCO + [NH]c1nnns1 | 96.9
- C-N: [NH]C(=O)Nc1nnccc1CCO + [c]1nnns1 | 121.8
- C-N: O=[C]Nc1nnns1 + [NH]c1nnccc1CCO | 93.6
- C-N: [NH]C(=O)Nc1nnns1 + OCCc1[c]nncc1 | 113.0
- C-C: O=C(Nc1[c]ccnn1)Nc1nnns1 + [CH2]CO | 106.3
- C-C: [CH2]c1ccnnc1NC(=O)Nc1nnns1 + [CH2]O | 77.6
- C-O: [CH2]Cc1ccnnc1NC(=O)Nc1nnns1 + [OH] | 96.0
- N-H: O=C([N]c1nnns1)Nc1nnccc1CCO + [H] | 106.9
- N-H: O=C([N]c1nnccc1CCO)Nc1nnns1 + [H] | 104.2
- C-H: O=C(Nc1nnns1)Nc1nn[c]cc1CCO + [H] | 110.4
- C-H: O=C(Nc1nnns1)Nc1nnc[c]c1CCO + [H] | 111.8
- C-H: O=C(Nc1nnns1)Nc1nnccc1[CH]CO + [H] | 92.5
- C-H: O=C(Nc1nnns1)Nc1nnccc1C[CH]O + [H] | 95.3
- O-H: [O]CCc1ccnnc1NC(=O)Nc1nnns1 + [H] | 107.2

CC(C)(C)N1CC(O)C1

- C-C: [CH3] + C[C](C)N1CC(O)C1 | 81.0
- C-N: C[C](C)C + OC1C[N]C1 | 79.5
- C-O: CC(C)(C)N1C[CH]C1 + [OH] | 98.6
- C-H: [CH2]C(C)(C)N1CC(O)C1 + [H] | 101.8
- C-H: CC(C)(C)N1[CH]C(O)C1 + [H] | 91.2
- C-H: CC(C)(C)N1C[C](O)C1 + [H] | 98.6
- O-H: CC(C)(C)N1CC([O])C1 + [H] | 104.1